**Bond dissociation enthalpies, computed (gas phase, 298.15 K, some bonds left out, from a machine-learned potential, ±0.6 kcal/mol)**

**O=[N+]([O-])c1cccc2cc(Cl)[nH]c12**

bond,radicals formed,bond dissociation enthalpy (kcal/mol)
C-N,O=[N+][O-] + Clc1cc2ccc[c]c2[nH]1,77.5
N-H,O=[N+]([O-])c1cccc2c1[N]C(Cl)=C2 + [H],100.0
C-Cl,O=[N+]([O-])c1cccc2c[c][nH]c12 + [Cl],101.4
C-H,O=[N+]([O-])c1cc[c]c2cc(Cl)[nH]c12 + [H],113.8
C-H,O=[N+]([O-])c1c[c]cc2cc(Cl)[nH]c12 + [H],113.9
C-H,O=[N+]([O-])c1[c]ccc2cc(Cl)[nH]c12 + [H],115.9
C-H,O=[N+]([O-])c1cccc2[c]c(Cl)[nH]c12 + [H],121.7

**O=[N+]([O-])c1cccc2cc(O)[nH]c12**

bond,radicals formed,bond dissociation enthalpy (kcal/mol)
O-H,[O]c1cc2cccc([N+](=O)[O-])c2[nH]1 + [H],72.6
C-N,O=[N+][O-] + Oc1cc2ccc[c]c2[nH]1,78.1
N-H,O=[N+]([O-])c1cccc2c1[N]C(O)=C2 + [H],92.5
C-H,O=[N+]([O-])c1cc[c]c2cc(O)[nH]c12 + [H],113.5
C-H,O=[N+]([O-])c1c[c]cc2cc(O)[nH]c12 + [H],113.7
C-H,O=[N+]([O-])c1[c]ccc2cc(O)[nH]c12 + [H],115.9
C-O,O=[N+]([O-])c1cccc2c[c][nH]c12 + [OH],117.8
C-H,O=[N+]([O-])c1cccc2[c]c(O)[nH]c12 + [H],121.3

**O=[N+]([O-])c1cccc2cc(S)[nH]c12**

bond,radicals formed,bond dissociation enthalpy (kcal/mol)
S-H,O=[N+]([O-])c1cccc2cc([S])[nH]c12 + [H],74.2
C-S,O=[N+]([O-])c1cccc2c[c][nH]c12 + [SH],94.6
N-H,O=[N+]([O-])c1cccc2c1[N]C(S)=C2 + [H],98.0
C-H,O=[N+]([O-])c1cc[c]c2cc(S)[nH]c12 + [H],113.7
C-H,O=[N+]([O-])c1c[c]cc2cc(S)[nH]c12 + [H],113.9
C-H,O=[N+]([O-])c1[c]ccc2cc(S)[nH]c12 + [H],115.8
C-H,O=[N+]([O-])c1cccc2[c]c(S)[nH]c12 + [H],121.0